Conformers, calculated (gas phase, atoms numbered as in the SMILES, hydrogens last, machine-learned potential, ±0.1 kcal/mol)

CC(C)C[C@@H](CC=O)C(C)C

| conformer | shape | ΔE (kcal/mol) |
| --- | --- | --- |
| 1 | C1-C2-C4-C5 -57°; C2-C4-C5-C6 179°; C4-C5-C6-C7 -67°; C5-C6-C7-O8 126°; C4-C5-C9-C10 172° | 0.00 |
| 2 | C1-C2-C4-C5 179°; C2-C4-C5-C6 60°; C4-C5-C6-C7 -177°; C5-C6-C7-O8 -126°; C4-C5-C9-C10 -61° | 0.39 |
| 3 | C1-C2-C4-C5 -180°; C2-C4-C5-C6 49°; C4-C5-C6-C7 63°; C5-C6-C7-O8 0°; C4-C5-C9-C10 61° | 0.87 |
| 4 | C1-C2-C4-C5 62°; C2-C4-C5-C6 61°; C4-C5-C6-C7 -88°; C5-C6-C7-O8 129°; C4-C5-C9-C10 -61° | 0.93 |
| 5 | C1-C2-C4-C5 -60°; C2-C4-C5-C6 101°; C4-C5-C6-C7 -171°; C5-C6-C7-O8 -126°; C4-C5-C9-C10 -58° | 1.66 |

CC(C)C[C@@H](CC=O)Cc1ccccc1

| conformer | shape | ΔE (kcal/mol) |
| --- | --- | --- |
| 1 | C1-C2-C4-C5 -57°; C2-C4-C5-C6 178°; C4-C5-C6-C7 -65°; C5-C6-C7-O8 128°; C4-C5-C9-C10 178° | 0.00 |
| 2 | C1-C2-C4-C5 179°; C2-C4-C5-C6 61°; C4-C5-C6-C7 -171°; C5-C6-C7-O8 9°; C4-C5-C9-C10 -70° | 0.07 |
| 3 | C1-C2-C4-C5 -178°; C2-C4-C5-C6 66°; C4-C5-C6-C7 -152°; C5-C6-C7-O8 34°; C4-C5-C9-C10 -179° | 0.64 |
| 4 | C1-C2-C4-C5 -179°; C2-C4-C5-C6 53°; C4-C5-C6-C7 60°; C5-C6-C7-O8 3°; C4-C5-C9-C10 64° | 0.64 |
| 5 | C1-C2-C4-C5 178°; C2-C4-C5-C6 173°; C4-C5-C6-C7 -68°; C5-C6-C7-O8 124°; C4-C5-C9-C10 -64° | 0.80 |

CC(C)C[C@@H](CC=O)P(C)C

| conformer | shape | ΔE (kcal/mol) |
| --- | --- | --- |
| 1 | C1-C2-C4-C5 60°; C2-C4-C5-C6 66°; C4-C5-C6-C7 -138°; C5-C6-C7-O8 7°; C4-C5-P9-C10 174° | 0.00 |
| 2 | C1-C2-C4-C5 -62°; C2-C4-C5-C6 166°; C4-C5-C6-C7 -75°; C5-C6-C7-O8 -7°; C4-C5-P9-C10 -83° | 0.38 |
| 3 | C1-C2-C4-C5 -178°; C2-C4-C5-C6 66°; C4-C5-C6-C7 -143°; C5-C6-C7-O8 9°; C4-C5-P9-C10 -170° | 0.73 |
| 4 | C1-C2-C4-C5 -62°; C2-C4-C5-C6 178°; C4-C5-C6-C7 -146°; C5-C6-C7-O8 8°; C4-C5-P9-C10 93° | 1.01 |
| 5 | C1-C2-C4-C5 -167°; C2-C4-C5-C6 93°; C4-C5-C6-C7 -61°; C5-C6-C7-O8 117°; C4-C5-P9-C10 174° | 1.03 |

CC(C)C[C@@H](CC=O)[S@](C)=O

| conformer | shape | ΔE (kcal/mol) |
| --- | --- | --- |
| 1 | C1-C2-C4-C5 -57°; C2-C4-C5-C6 -178°; C4-C5-C6-C7 -79°; C5-C6-C7-O8 -3°; C4-C5-S9-C10 -60° | 0.00 |
| 2 | C1-C2-C4-C5 -57°; C2-C4-C5-C6 -178°; C4-C5-C6-C7 -78°; C5-C6-C7-O8 115°; C4-C5-S9-C10 -62° | 1.00 |
| 3 | C1-C2-C4-C5 -178°; C2-C4-C5-C6 67°; C4-C5-C6-C7 -132°; C5-C6-C7-O8 -2°; C4-C5-S9-C10 167° | 1.40 |
| 4 | C1-C2-C4-C5 60°; C2-C4-C5-C6 53°; C4-C5-C6-C7 48°; C5-C6-C7-O8 -117°; C4-C5-S9-C10 60° | 1.96 |
| 5 | C1-C2-C4-C5 -69°; C2-C4-C5-C6 155°; C4-C5-C6-C7 -78°; C5-C6-C7-O8 -8°; C4-C5-S9-C10 157° | 2.34 |

CC(C)C[C@@H](CC=O)c1ccc(N)cc1

| conformer | shape | ΔE (kcal/mol) |
| --- | --- | --- |
| 1 | C1-C2-C4-C5 176°; C2-C4-C5-C6 177°; C4-C5-C6-C7 -72°; C5-C6-C7-O8 -7°; C4-C5-C9-C10 122° | 0.00 |
| 2 | C1-C2-C4-C5 -59°; C2-C4-C5-C6 -179°; C4-C5-C6-C7 -164°; C5-C6-C7-O8 12°; C4-C5-C9-C10 127° | 0.02 |
| 3 | C1-C2-C4-C5 63°; C2-C4-C5-C6 68°; C4-C5-C6-C7 -165°; C5-C6-C7-O8 15°; C4-C5-C9-C10 126° | 1.36 |
| 4 | C1-C2-C4-C5 57°; C2-C4-C5-C6 58°; C4-C5-C6-C7 177°; C5-C6-C7-O8 -139°; C4-C5-C9-C10 -74° | 1.41 |
| 5 | C1-C2-C4-C5 177°; C2-C4-C5-C6 173°; C4-C5-C6-C7 61°; C5-C6-C7-O8 -7°; C4-C5-C9-C10 136° | 1.88 |

C[C@@H](CC=O)C(C)(C)C

| conformer | shape | ΔE (kcal/mol) |
| --- | --- | --- |
| 1 | C1-C2-C3-C4 -74°; C2-C3-C4-O5 -6°; C1-C2-C6-C7 170° | 0.00 |
| 2 | C1-C2-C3-C4 -141°; C2-C3-C4-O5 11°; C1-C2-C6-C7 66° | 0.86 |
| 3 | C1-C2-C3-C4 -75°; C2-C3-C4-O5 -119°; C1-C2-C6-C7 -72° | 1.54 |
| 4 | C1-C2-C3-C4 68°; C2-C3-C4-O5 127°; C1-C2-C6-C7 -173° | 1.92 |
| 5 | C1-C2-C3-C4 -125°; C2-C3-C4-O5 124°; C1-C2-C6-C7 178° | 2.60 |